**Bond dissociation enthalpy by substituent, calculated (isolated molecules, 298.15 K, from a machine-learned potential, ±0.4 kcal/mol)**

substituent: molecule | product | bond dissociation enthalpy (kcal/mol)
isopropyl: CCNCC(C)C | CC[N]CC(C)C + [H] | 93.4
ethyl: CCCNCC | CCC[N]CC + [H] | 93.6
methyl: CCNCC | CC[N]CC + [H] | 93.9
benzyl: CCNCCc1ccccc1 | CC[N]CCc1ccccc1 + [H] | 94.0
hydroxymethyl: CCNCCO | CC[N]CCO + [H] | 94.1
phenyl: CCNCc1ccccc1 | CC[N]Cc1ccccc1 + [H] | 94.6
vinyl: C=CCNCC | C=CC[N]CC + [H] | 94.6
acetamido: CCNCNC(C)=O | CC[N]CNC(C)=O + [H] | 94.8
formyl: CCNCC=O | CC[N]CC=O + [H] | 95.2
acetyl: CCNCC(C)=O | CC[N]CC(C)=O + [H] | 95.2
methylsulfonyl: CCNCS(C)(=O)=O | CC[N]CS(C)(=O)=O + [H] | 95.3
trifluoromethyl: CCNCC(F)(F)F | CC[N]CC(F)(F)F + [H] | 95.3
mercapto: CCNCS | CC[N]CS + [H] | 95.6
hydroxy: CCNCO | CC[N]CO + [H] | 95.7
ethynyl: C#CCNCC | C#CC[N]CC + [H] | 96.2
methoxy: CCNCOC | CC[N]COC + [H] | 96.3
methoxycarbonyl: CCNCC(=O)OC | CC[N]CC(=O)OC + [H] | 97.4
fluoro: CCNCF | CC[N]CF + [H] | 99.5
bromo: CCNCBr | CC[N]CBr + [H] | 99.8
nitro: CCNC[N+](=O)[O-] | CC[N]C[N+](=O)[O-] + [H] | 101.5